## Geometry of NCCNS(=O)(=O)CC(F)(F)F, C4H9F3N2O2S, computed (gas phase, Å, at the energy minimum)

21
NCCNS(=O)(=O)CC(F)(F)F C4H9F3N2O2S
N 2.144 2.302 0.260
C 2.164 1.054 -0.502
C 1.288 0.033 0.202
N -0.060 0.565 0.404
S -1.236 0.248 -0.664
O -0.700 -0.425 -1.801
O -2.026 1.430 -0.790
C -2.304 -0.906 0.182
C -1.750 -2.291 0.418
F -2.605 -2.985 1.181
F -1.580 -2.972 -0.711
F -0.576 -2.269 1.058
H 2.443 3.081 -0.308
H 2.777 2.251 1.047
H 1.745 1.248 -1.489
H 3.165 0.636 -0.640
H 1.225 -0.884 -0.376
H 1.700 -0.211 1.183
H -0.053 1.549 0.649
H -3.193 -0.994 -0.440
H -2.568 -0.460 1.137

Rotational constants (GHz): 1.417, 0.510, 0.446